Calculated conformers (isolated molecules, atoms numbered as in the SMILES, hydrogens last, ±0.1 kcal/mol)

C[S@](=O)c1cc([SiH3])no1

| conformer | shape | energy above the lowest (kcal/mol) |
| --- | --- | --- |
| 1 | C1-S2-C4-C5 119° | 0.00 |
| 2 | C1-S2-C4-C5 119° | 0.28 |

O=C(N[C@]12CS[C@H]3CCC[C@H]3[C@H]1CCS2)n1cccn1

| conformer | shape | energy above the lowest (kcal/mol) |
| --- | --- | --- |
| 1 | O1-C2-N3-C4 -1°; C2-N3-C4-C5 -176°; O1-C2-N16-C17 2° | 0.00 |
| 2 | O1-C2-N3-C4 9°; C2-N3-C4-C5 -65°; O1-C2-N16-C17 2° | 0.78 |
| 3 | O1-C2-N3-C4 8°; C2-N3-C4-C5 -66°; O1-C2-N16-C17 3° | 1.53 |
| 4 | O1-C2-N3-C4 14°; C2-N3-C4-C5 -65°; O1-C2-N16-C17 2° | 1.93 |
| 5 | O1-C2-N3-C4 -6°; C2-N3-C4-C5 174°; O1-C2-N16-C17 -2° | 2.81 |

O=C(N[C@]12CS[C@H]3CCC[C@@H]3[C@H]1CCS2)n1cccn1

| conformer | shape | energy above the lowest (kcal/mol) |
| --- | --- | --- |
| 1 | O1-C2-N3-C4 -2°; C2-N3-C4-C5 -176°; O1-C2-N16-C17 1° | 0.00 |
| 2 | O1-C2-N3-C4 12°; C2-N3-C4-C5 -66°; O1-C2-N16-C17 2°; N3 on C4 equatorial; S15 on C4 axial; C8 on C7 equatorial; C10 on C11 equatorial; C13 on C12 equatorial | 1.86 |
| 3 | O1-C2-N3-C4 -3°; C2-N3-C4-C5 -55°; O1-C2-N16-C17 1° | 2.09 |

NC(=O)/C=C/c1ccncc1

| conformer | shape | energy above the lowest (kcal/mol) |
| --- | --- | --- |
| 1 | H12-N1-C2-O3 -174°; N1-C2-C4-C5 -180°; C4-C5-C6-C7 7° | 0.00 |
| 2 | H12-N1-C2-O3 158°; N1-C2-C4-C5 -22°; C4-C5-C6-C7 -8° | 1.53 |

NC(=O)/C=C\c1ccncc1

| conformer | shape | energy above the lowest (kcal/mol) |
| --- | --- | --- |
| 1 | H12-N1-C2-O3 172°; N1-C2-C4-C5 58°; C4-C5-C6-C7 -145° | 0.00 |
| 2 | H12-N1-C2-O3 -9°; N1-C2-C4-C5 -152°; C4-C5-C6-C7 159° | 0.78 |
| 3 | H12-N1-C2-O3 0°; N1-C2-C4-C5 174°; C4-C5-C6-C7 158° | 0.94 |

NC(=O)[C@H](N)CCF

| conformer | shape | energy above the lowest (kcal/mol) |
| --- | --- | --- |
| 1 | H9-N1-C2-O3 178°; N1-C2-C4-N5 -13°; C2-C4-N5-H12 153°; C2-C4-C6-C7 59°; C4-C6-C7-F8 64° | 0.00 |
| 2 | H9-N1-C2-O3 -175°; N1-C2-C4-N5 13°; C2-C4-N5-H12 -161°; C2-C4-C6-C7 -163°; C4-C6-C7-F8 -66° | 0.25 |
| 3 | H9-N1-C2-O3 176°; N1-C2-C4-N5 -16°; C2-C4-N5-H12 -83°; C2-C4-C6-C7 -176°; C4-C6-C7-F8 56° | 1.20 |
| 4 | H9-N1-C2-O3 -174°; N1-C2-C4-N5 -29°; C2-C4-N5-H12 -78°; C2-C4-C6-C7 -79°; C4-C6-C7-F8 -64° | 1.35 |
| 5 | H9-N1-C2-O3 -1°; N1-C2-C4-N5 21°; C2-C4-N5-H12 78°; C2-C4-C6-C7 -60°; C4-C6-C7-F8 -174° | 1.66 |